Distorted molecules, calculated positions (Å) and forces (eV/Å, ±0.009). Atoms in the order of the SMILES, hydrogens last

C=CC/C=C/C=N\CF:

Energy above the relaxed shape: 7.654 eV

C1: at (0.049, 0.076, -3.173); force (1.425, -11.445, 11.069)
C2: at (1.057, -0.314, -2.019); force (-3.080, 3.515, -5.342)
C3: at (0.959, -1.600, -1.290); force (-2.204, 1.302, 0.533)
C4: at (0.515, -1.267, 0.275); force (5.531, -12.785, -8.147)
C5: at (0.170, -0.183, 0.577); force (-3.740, 6.903, 10.687)
C6: at (-0.168, -0.260, 2.309); force (-0.751, 18.462, -7.595)
N7: at (-0.793, 0.714, 2.983); force (1.630, -2.036, -2.343)
C8: at (-1.138, 1.986, 2.459); force (-0.255, 1.858, -0.223)
F9: at (-0.828, 2.477, 1.058); force (-0.848, -1.780, 1.027)
H10: at (-0.596, -0.877, -3.303); force (0.693, 2.350, -0.583)
H11: at (0.313, 0.755, -3.729); force (1.888, 7.021, -5.835)
H12: at (1.836, 0.505, -1.823); force (-1.010, -1.607, 0.023)
H13: at (2.001, -2.041, -1.347); force (-1.615, -0.415, 0.251)
H14: at (-0.031, -2.130, -1.732); force (2.869, 0.351, 0.790)
H15: at (0.657, -2.273, 0.645); force (-0.229, 0.596, 1.733)
H16: at (-0.126, 0.638, 0.100); force (-0.481, 3.193, -1.890)
H17: at (-0.309, -1.060, 2.582); force (-1.336, -14.752, 5.547)
H18: at (-0.542, 2.808, 2.860); force (-0.319, -0.528, 1.153)
H19: at (-2.263, 2.135, 2.675); force (1.833, -0.203, -0.858)

C=C/C=C/C=N\CC#N:

Energy above the relaxed shape: 4.572 eV

C1: at (-3.197, -1.244, -0.756); force (-15.929, -9.012, 0.907)
C2: at (-2.175, -0.693, -0.788); force (16.039, 8.708, -0.119)
C3: at (-1.231, -0.577, 0.417); force (5.865, 4.400, -7.921)
C4: at (0.211, 0.080, 0.256); force (-11.573, -2.980, -4.812)
C5: at (0.908, 0.095, 1.338); force (1.986, 0.100, 1.701)
N6: at (2.007, 0.597, 1.541); force (5.526, 3.715, -1.416)
C7: at (2.499, 1.465, 0.344); force (3.448, 0.276, 2.572)
C8: at (2.888, 0.820, -0.889); force (-0.781, 0.165, 2.500)
N9: at (3.168, 0.003, -1.622); force (0.854, -1.820, -2.606)
H10: at (-3.954, -1.277, -1.602); force (1.198, -0.032, 1.049)
H11: at (-3.539, -1.866, 0.159); force (0.453, 1.255, -1.422)
H12: at (-1.780, -0.184, -1.728); force (-0.581, -0.521, 1.354)
H13: at (-1.504, -0.983, 1.250); force (-1.424, -2.378, 5.083)
H14: at (0.330, 0.553, -0.691); force (0.551, 0.196, -0.335)
H15: at (0.648, -0.467, 2.094); force (-2.096, -2.848, 3.934)
H16: at (1.833, 2.215, 0.057); force (-1.241, 1.449, 0.228)
H17: at (3.512, 1.947, 0.732); force (-2.294, -0.672, -0.697)

N#Cc1ccc([C@@H](C=O)C[SiH3])cc1:

Energy above the relaxed shape: 1.578 eV

N1: at (2.704, 0.217, -4.609); force (1.555, -0.012, -3.062)
C2: at (2.231, 0.188, -3.583); force (-2.239, 0.198, 3.564)
C3: at (1.546, 0.203, -2.283); force (3.851, -3.888, -1.055)
C4: at (1.887, -0.969, -1.421); force (-4.403, 5.393, 1.735)
C5: at (1.262, -0.900, -0.157); force (0.702, -0.043, -0.966)
C6: at (0.433, 0.187, 0.280); force (2.200, -2.847, -0.980)
C7: at (-0.203, 0.131, 1.567); force (-2.740, -0.150, 2.939)
C8: at (0.127, 1.417, 2.408); force (5.213, -4.572, -2.961)
O9: at (-0.599, 2.215, 2.766); force (-4.432, 4.041, 2.109)
C10: at (-1.793, 0.026, 1.460); force (1.221, -1.760, 1.755)
Si11: at (-2.299, -1.592, 0.593); force (0.019, 2.045, -0.454)
C12: at (0.270, 1.169, -0.581); force (-1.881, 5.404, -2.541)
C13: at (0.870, 1.270, -1.889); force (-2.160, 0.491, 2.152)
H14: at (2.464, -1.701, -1.794); force (1.838, -2.504, -0.937)
H15: at (1.377, -1.669, 0.571); force (0.338, -0.726, 0.236)
H16: at (0.135, -0.791, 2.130); force (-0.102, 1.118, -0.420)
H17: at (1.239, 1.567, 2.488); force (-0.228, -0.160, 0.234)
H18: at (-2.250, 0.100, 2.504); force (0.681, -0.279, -1.254)
H19: at (-2.199, 0.837, 0.935); force (-0.397, 1.299, -0.892)
H20: at (-1.688, -2.712, 1.190); force (0.683, -1.135, 0.547)
H21: at (-1.987, -1.496, -0.855); force (0.049, -0.141, 0.159)
H22: at (-3.713, -1.626, 0.768); force (-1.091, -0.339, -0.003)
H23: at (-0.433, 2.055, -0.341); force (1.226, -1.497, -0.099)
H24: at (0.650, 2.088, -2.560); force (0.096, 0.064, 0.195)

Cc1ccc(C[C@@H](Cl)C(C)(C)C)cc1:

Energy above the relaxed shape: 1.822 eV

C1: at (-2.486, 2.305, 3.994); force (3.280, -2.732, 7.259)
C2: at (-1.562, 1.799, 3.046); force (0.182, 0.247, -3.219)
C3: at (-0.575, 0.819, 3.110); force (-0.214, 0.034, 0.497)
C4: at (0.119, 0.427, 1.971); force (-0.077, 0.125, -0.028)
C5: at (-0.156, 1.002, 0.732); force (-0.030, 0.001, 0.019)
C6: at (0.582, 0.545, -0.496); force (0.016, 0.025, -0.007)
C7: at (0.113, -0.818, -0.998); force (-0.016, -0.029, -0.005)
Cl8: at (-1.596, -0.640, -1.553); force (0.006, 0.003, -0.002)
C9: at (0.986, -1.465, -2.088); force (-0.004, 0.016, -0.008)
C10: at (0.393, -2.817, -2.484); force (-0.006, 0.005, 0.001)
C11: at (2.379, -1.716, -1.500); force (0.010, 0.020, 0.022)
C12: at (1.107, -0.576, -3.323); force (-0.046, -0.021, 0.000)
C13: at (-1.139, 1.988, 0.667); force (0.028, 0.125, -0.160)
C14: at (-1.828, 2.382, 1.806); force (0.747, -0.303, -1.019)
H15: at (-1.838, 1.875, 5.176); force (-1.652, 1.052, -2.563)
H16: at (-3.336, 1.766, 4.256); force (-1.900, -0.643, -0.430)
H17: at (-2.455, 3.287, 4.317); force (-0.356, 2.154, -0.386)
H18: at (-0.344, 0.359, 4.063); force (-0.022, 0.002, 0.046)
H19: at (0.887, -0.334, 2.050); force (-0.003, 0.010, 0.031)
H20: at (0.469, 1.278, -1.295); force (0.002, -0.005, 0.005)
H21: at (1.645, 0.473, -0.263); force (-0.010, -0.001, -0.001)
H22: at (0.049, -1.509, -0.156); force (0.004, -0.001, -0.002)
H23: at (-0.584, -2.703, -2.947); force (0.003, 0.003, -0.005)
H24: at (0.283, -3.462, -1.611); force (0.002, -0.004, 0.000)
H25: at (1.055, -3.315, -3.193); force (0.000, -0.001, 0.005)
H26: at (2.968, -2.304, -2.203); force (0.005, -0.010, -0.014)
H27: at (2.922, -0.791, -1.311); force (-0.007, -0.010, -0.004)
H28: at (2.316, -2.277, -0.566); force (0.000, -0.005, 0.004)
H29: at (0.127, -0.364, -3.750); force (0.024, -0.002, 0.010)
H30: at (1.706, -1.083, -4.081); force (0.006, -0.001, -0.006)
H31: at (1.597, 0.369, -3.091); force (0.010, 0.019, 0.001)
H32: at (-1.367, 2.447, -0.286); force (0.015, -0.020, -0.030)
H33: at (-2.586, 3.152, 1.733); force (0.002, -0.050, -0.009)

CS(=O)(=O)[C@@H]1C(=O)OC[C@@H]1F:

Energy above the relaxed shape: 0.264 eV

C1: at (-1.790, 1.141, -0.913); force (-0.045, 0.495, -1.766)
S2: at (-1.437, 0.635, 0.712); force (-0.273, 1.330, -0.527)
O3: at (-2.247, -0.479, 1.023); force (-0.479, -1.243, 0.423)
O4: at (-1.498, 1.806, 1.520); force (0.334, 0.147, 0.478)
C5: at (0.249, 0.061, 0.684); force (-0.068, -0.435, 0.319)
C6: at (1.257, 0.898, -0.077); force (0.666, -1.113, -0.398)
O7: at (1.224, 2.054, -0.333); force (0.202, 0.209, -0.070)
O8: at (2.274, 0.033, -0.493); force (-1.111, 0.198, 0.649)
C9: at (1.957, -1.319, -0.043); force (0.849, -0.670, -2.105)
C10: at (0.483, -1.370, 0.184); force (-1.223, 0.558, 0.918)
F11: at (-0.178, -1.513, -1.031); force (0.276, -0.220, 0.228)
H12: at (-1.651, 0.270, -1.600); force (-0.200, 0.783, 0.556)
H13: at (-1.116, 1.992, -1.212); force (-0.663, -0.931, 0.426)
H14: at (-2.857, 1.498, -0.943); force (1.066, -0.479, 0.240)
H15: at (0.498, 0.096, 1.749); force (0.132, 0.052, 0.026)
H16: at (2.537, -1.544, 0.832); force (0.155, -0.102, 0.439)
H17: at (2.226, -2.028, -0.885); force (-0.134, 0.892, 1.032)
H18: at (0.092, -2.127, 0.912); force (0.517, 0.531, -0.868)

CS(=O)(=O)[C@H]1[C@@H]2[C@@H](Oc3ccccc3)[C@@H]21:

Energy above the relaxed shape: 10.192 eV

C1: at (0.287, -0.721, 4.863); force (-6.897, 9.691, -11.106)
S2: at (-0.118, -1.512, 3.387); force (5.792, -6.067, 1.402)
O3: at (-1.364, -2.173, 3.546); force (-0.767, -0.845, 0.178)
O4: at (1.214, -2.336, 3.132); force (-4.820, 3.038, 0.156)
C5: at (-0.406, -0.365, 2.263); force (-4.318, 5.572, -2.445)
C6: at (0.643, 0.388, 1.604); force (6.847, 0.475, 2.071)
C7: at (0.223, 0.682, 0.228); force (-11.717, 4.287, 8.999)
O8: at (1.006, 0.784, -0.669); force (6.513, 1.535, -8.678)
C9: at (0.484, 0.923, -1.968); force (-2.364, -2.391, -1.674)
C10: at (-0.913, 0.241, -2.256); force (5.926, 2.496, -7.971)
C11: at (-1.443, -0.021, -3.581); force (12.365, 6.373, 1.776)
C12: at (-0.446, 0.599, -4.682); force (0.312, -1.314, 2.237)
C13: at (0.916, 1.101, -4.403); force (-8.571, -2.076, 6.854)
C14: at (1.323, 1.316, -3.003); force (-6.394, -2.734, -2.120)
C15: at (-0.112, -0.548, 0.838); force (-0.942, -8.416, -1.913)
H16: at (0.136, -1.255, 5.499); force (-1.142, -11.627, 13.102)
H17: at (-0.800, -0.094, 5.165); force (2.853, -0.851, -1.310)
H18: at (0.994, -0.095, 4.725); force (5.100, 3.796, -0.138)
H19: at (-1.442, 0.183, 2.531); force (2.236, -1.085, -0.333)
H20: at (1.745, 0.216, 1.828); force (-1.596, 0.343, -0.057)
H21: at (-0.736, 1.500, 0.394); force (2.299, -1.507, -1.450)
H22: at (-1.490, 0.058, -1.552); force (-4.706, -1.804, 6.845)
H23: at (-2.303, -0.273, -3.889); force (-6.286, -2.184, -1.633)
H24: at (-0.819, 0.473, -5.698); force (0.468, 0.132, 0.103)
H25: at (1.588, 1.240, -5.059); force (4.350, 1.266, -5.080)
H26: at (2.262, 1.536, -2.965); force (5.410, 1.581, 1.309)
H27: at (0.103, -1.618, 0.417); force (0.047, 2.320, 0.875)